**Proton affinities, calculated (isolated molecules, 298.15 K, machine-learned potential, ±0.7 kcal/mol)**

**NC(Cl)C1NCC1C#Cc1cncc2ncc(S(N)(=O)=O)nc12**

| ion formed | atom | proton affinity (kcal/mol) |
| --- | --- | --- |
| NS(=O)(=O)c1cnc2cncc(C#CC3CNC3C([NH3+])Cl)c2n1 | N | 231.9 |
| NC(Cl)C1[NH2+]CC1C#Cc1cncc2ncc(S(N)(=O)=O)nc12 | N | 230.7 |
| NC(Cl)C1NCC1C#Cc1cncc2ncc(S(N)(=O)=O)[nH+]c12 | N | 220.4 |
| NC(Cl)C1NCC1C#Cc1c[nH+]cc2ncc(S(N)(=O)=O)nc12 | N | 218.4 |
| NC(Cl)C1NCC1C#Cc1cncc2[nH+]cc(S(N)(=O)=O)nc12 | N | 207.8 |

**NC(Cl)c1cc(C(=O)Nc2ccccc2)ncn1**

| ion formed | atom | proton affinity (kcal/mol) |
| --- | --- | --- |
| NC(Cl)c1cc(C(=O)Nc2ccccc2)nc[nH+]1 | N | 215.0 |
| NC(Cl)c1cc(C(=O)Nc2ccccc2)[nH+]cn1 | N | 213.4 |
| NC(Cl)c1cc(C(=[OH+])Nc2ccccc2)ncn1 | O | 210.5 |
| [NH3+]C(Cl)c1cc(C(=O)Nc2ccccc2)ncn1 | N | 209.2 |

**NC(F)(F)N1CCC(CO)C1**

| ion formed | atom | proton affinity (kcal/mol) |
| --- | --- | --- |
| NC(F)(F)[NH+]1CCC(CO)C1 | N | 225.4 |
| [NH3+]C(F)(F)N1CCC(CO)C1 | N | 214.4 |

**NC(F)Sc1nnon1**

| ion formed | atom | proton affinity (kcal/mol) |
| --- | --- | --- |
| [NH3+]C(F)Sc1nnon1 | N | 197.5 |
| NC(F)Sc1non[nH+]1 | N | 188.0 |
| NC(F)Sc1nno[nH+]1 | N | 186.6 |
| NC(F)Sc1n[nH+]on1 | N | 172.4 |

**NC(F)c1[nH]nnc1Cl**

| ion formed | atom | proton affinity (kcal/mol) |
| --- | --- | --- |
| NC(F)c1[nH]n[nH+]c1Cl | N | 211.3 |
| NC(F)c1[nH][nH+]nc1Cl | N | 200.1 |
| [NH3+]C(F)c1[nH]nnc1Cl | N | 194.7 |

**NC(NC1CCCCN1)c1ccnc2cnnnc12**

| ion formed | atom | proton affinity (kcal/mol) |
| --- | --- | --- |
| [NH3+]C(NC1CCCCN1)c1ccnc2cnnnc12 | N | 232.9 |
| NC([NH2+]C1CCCCN1)c1ccnc2cnnnc12 | N | 231.7 |
| NC(NC1CCCCN1)c1ccnc2cnn[nH+]c12 | N | 227.2 |
| NC(NC1CCCCN1)c1ccnc2cn[nH+]nc12 | N | 223.2 |
| NC(NC1CCCCN1)c1ccnc2c[nH+]nnc12 | N | 221.8 |
| NC(NC1CCCCN1)c1cc[nH+]c2cnnnc12 | N | 217.6 |

**NC(NCn1nc(F)c2c(C(F)(F)F)cnnc21)C1CCSC1**

| ion formed | atom | proton affinity (kcal/mol) |
| --- | --- | --- |
| [NH3+]C(NCn1nc(F)c2c(C(F)(F)F)cnnc21)C1CCSC1 | N | 227.4 |
| NC(NCn1nc(F)c2c(C(F)(F)F)cn[nH+]c21)C1CCSC1 | N | 224.4 |
| NC([NH2+]Cn1nc(F)c2c(C(F)(F)F)cnnc21)C1CCSC1 | N | 224.3 |
| NC(NCn1nc(F)c2c(C(F)(F)F)c[nH+]nc21)C1CCSC1 | N | 216.6 |
| NC(NCn1nc(F)c2c(C(F)(F)F)cnnc21)C1CC[SH+]C1 | S | 203.7 |